# Conformers (calculated, isolated molecules, atoms numbered as in the SMILES, hydrogens last, from a machine-learned potential, ±0.4 kJ/mol)

## COC(=O)[C@@H]1CN[C@@H](F)[C@@H]1NS(=O)(=O)C1(S(N)(=O)=O)CCCCC1

{"conformer": "1", "shape": "C1-O2-C3-O4 4°; O2-C3-C5-C6 -145°; C8-C10-N11-S12 146°; C10-N11-S12-O13 -48°; N11-S12-C15-S16 -84°; S12 on C15 axial; S16 on C15 equatorial; hydrogen bond N17-H···O4 2.25 Å", "relative_energy_kj_per_mol": 0.0}
{"conformer": "2", "shape": "C1-O2-C3-O4 -1°; O2-C3-C5-C6 23°; C8-C10-N11-S12 82°; C10-N11-S12-O13 -127°; N11-S12-C15-S16 73°; S12 on C15 axial; S16 on C15 equatorial", "relative_energy_kj_per_mol": 10.2}
{"conformer": "3", "shape": "C1-O2-C3-O4 4°; O2-C3-C5-C6 -90°; C8-C10-N11-S12 180°; C10-N11-S12-O13 82°; N11-S12-C15-S16 -81°; S12 on C15 equatorial; S16 on C15 axial; hydrogen bond N11-H···O4 2.23 Å", "relative_energy_kj_per_mol": 12.6}
{"conformer": "4", "shape": "C1-O2-C3-O4 0°; O2-C3-C5-C6 -95°; C8-C10-N11-S12 132°; C10-N11-S12-O13 8°; N11-S12-C15-S16 -70°; hydrogen bond N11-H···O18 2.24 Å; hydrogen bond N17-H···O14 2.21 Å", "relative_energy_kj_per_mol": 16.9}
{"conformer": "5", "shape": "C1-O2-C3-O4 0°; O2-C3-C5-C6 -74°; C8-C10-N11-S12 159°; C10-N11-S12-O13 136°; N11-S12-C15-S16 -43°; S12 on C15 equatorial; S16 on C15 axial; hydrogen bond N11-H···O4 2.10 Å", "relative_energy_kj_per_mol": 18.6}

## COC(=O)[C@@H]1CN[C@@H](F)[C@H]1NS(=O)(=O)C1(S(N)(=O)=O)CCCCC1

{"conformer": "1", "shape": "C1-O2-C3-O4 0°; O2-C3-C5-C6 -89°; C8-C10-N11-S12 -158°; C10-N11-S12-O13 -20°; N11-S12-C15-S16 71°; S12 on C15 equatorial; S16 on C15 axial; hydrogen bond N11-H···O19 2.08 Å; hydrogen bond N17-H···O14 2.20 Å", "relative_energy_kj_per_mol": 0.0}
{"conformer": "2", "shape": "C1-O2-C3-O4 0°; O2-C3-C5-C6 -73°; C8-C10-N11-S12 -84°; C10-N11-S12-O13 6°; N11-S12-C15-S16 -166°; S12 on C15 equatorial; S16 on C15 axial; hydrogen bond N17-H···O14 2.27 Å", "relative_energy_kj_per_mol": 3.2}
{"conformer": "3", "shape": "C1-O2-C3-O4 -4°; O2-C3-C5-C6 33°; C8-C10-N11-S12 -90°; C10-N11-S12-O13 12°; N11-S12-C15-S16 80°; hydrogen bond N17-H···O13 2.19 Å", "relative_energy_kj_per_mol": 4.2}
{"conformer": "4", "shape": "C1-O2-C3-O4 1°; O2-C3-C5-C6 -177°; C8-C10-N11-S12 -85°; C10-N11-S12-O13 -76°; N11-S12-C15-S16 -33°; S12 on C15 equatorial; S16 on C15 axial", "relative_energy_kj_per_mol": 7.6}
{"conformer": "5", "shape": "C1-O2-C3-O4 5°; O2-C3-C5-C6 -101°; C8-C10-N11-S12 -105°; C10-N11-S12-O13 9°; N11-S12-C15-S16 71°; hydrogen bond N17-H···O13 2.07 Å", "relative_energy_kj_per_mol": 11.6}

## COC(=O)[C@@H]1CN[C@H](F)[C@@H]1NS(=O)(=O)C1(S(N)(=O)=O)CCCCC1

{"conformer": "1", "shape": "C1-O2-C3-O4 1°; O2-C3-C5-C6 -127°; C8-C10-N11-S12 104°; C10-N11-S12-O13 -145°; N11-S12-C15-S16 69°; hydrogen bond N17-H···O13 2.06 Å", "relative_energy_kj_per_mol": 0.0}
{"conformer": "2", "shape": "C1-O2-C3-O4 5°; O2-C3-C5-C6 -157°; C8-C10-N11-S12 132°; C10-N11-S12-O13 141°; N11-S12-C15-S16 -72°; hydrogen bond N11-H···O19 2.17 Å; hydrogen bond N17-H···O13 2.23 Å", "relative_energy_kj_per_mol": 0.3}
{"conformer": "3", "shape": "C1-O2-C3-O4 -2°; O2-C3-C5-C6 -30°; C8-C10-N11-S12 101°; C10-N11-S12-O13 -15°; N11-S12-C15-S16 73°; S12 on C15 axial; S16 on C15 equatorial; hydrogen bond N11-H···O4 2.04 Å; hydrogen bond N17-H···O14 2.20 Å", "relative_energy_kj_per_mol": 4.5}
{"conformer": "4", "shape": "C1-O2-C3-O4 5°; O2-C3-C5-C6 -152°; C8-C10-N11-S12 145°; C10-N11-S12-O13 147°; N11-S12-C15-S16 -20°; S12 on C15 axial; S16 on C15 equatorial", "relative_energy_kj_per_mol": 6.1}
{"conformer": "5", "shape": "C1-O2-C3-O4 -4°; O2-C3-C5-C6 63°; C8-C10-N11-S12 159°; C10-N11-S12-O13 126°; N11-S12-C15-S16 -160°; S12 on C15 axial; S16 on C15 equatorial; hydrogen bond N17-H···O13 2.24 Å", "relative_energy_kj_per_mol": 17.0}

## COC(=O)[C@@H]1CN[C@@]2(C(C)C)N[C@H](Br)[C@@H](F)C[C@@]2(Cl)C1

{"conformer": "1", "shape": "C1-O2-C3-O4 1°; O2-C3-C5-C6 -173°; N7-C8-C9-C10 35°; C3 on C5 equatorial; C9 on C8 axial; N12 on C8 equatorial; C17 on C18 axial; Cl19 on C18 equatorial; N7 on C8 axial; C9 on C8 equatorial; Br14 on C13 equatorial; F16 on C15 equatorial; Cl19 on C18 axial; C20 on C18 equatorial", "relative_energy_kj_per_mol": 0.0}
{"conformer": "2", "shape": "C1-O2-C3-O4 1°; O2-C3-C5-C6 -160°; N7-C8-C9-C10 36°; C3 on C5 equatorial; C9 on C8 axial; N12 on C8 equatorial; C17 on C18 axial; Cl19 on C18 equatorial; N7 on C8 axial; C9 on C8 equatorial; Br14 on C13 equatorial; F16 on C15 equatorial; Cl19 on C18 axial; C20 on C18 equatorial", "relative_energy_kj_per_mol": 0.0}
{"conformer": "3", "shape": "C1-O2-C3-O4 1°; O2-C3-C5-C6 -162°; N7-C8-C9-C10 -85°; C3 on C5 equatorial; C9 on C8 axial; N12 on C8 equatorial; C17 on C18 axial; Cl19 on C18 equatorial; N7 on C8 axial; C9 on C8 equatorial; Br14 on C13 equatorial; F16 on C15 equatorial; Cl19 on C18 axial; C20 on C18 equatorial", "relative_energy_kj_per_mol": 1.9}
{"conformer": "4", "shape": "C1-O2-C3-O4 -1°; O2-C3-C5-C6 53°; N7-C8-C9-C10 -85°; C3 on C5 equatorial; C9 on C8 axial; N12 on C8 equatorial; C17 on C18 axial; Cl19 on C18 equatorial; N7 on C8 axial; C9 on C8 equatorial; Br14 on C13 equatorial; F16 on C15 equatorial; Cl19 on C18 axial; C20 on C18 equatorial", "relative_energy_kj_per_mol": 5.9}
{"conformer": "5", "shape": "C1-O2-C3-O4 1°; O2-C3-C5-C6 -158°; N7-C8-C9-C10 -85°; C3 on C5 equatorial; C9 on C8 axial; N12 on C8 equatorial; C17 on C18 axial; Cl19 on C18 equatorial; N7 on C8 axial; C9 on C8 equatorial; Br14 on C13 equatorial; F16 on C15 equatorial; Cl19 on C18 axial; C20 on C18 equatorial", "relative_energy_kj_per_mol": 22.6}

## COC(=O)[C@@H]1CN[C@@]2(F)CS[C@@H](C)[C@@]2(C)[C@H]1CCO

{"conformer": "1", "shape": "C1-O2-C3-O4 1°; O2-C3-C5-C6 -98°; C14-C16-C17-C18 -165°; C16-C17-C18-O19 58°; C17-C18-O19-H41 -80°; C3 on C5 equatorial; F9 on C8 axial; C10 on C8 equatorial; C12 on C14 axial; C15 on C14 equatorial; C17 on C16 equatorial; hydrogen bond O19-H···O4 2.01 Å", "relative_energy_kj_per_mol": 0.0}
{"conformer": "2", "shape": "C1-O2-C3-O4 -5°; O2-C3-C5-C6 46°; C14-C16-C17-C18 -109°; C16-C17-C18-O19 -64°; C17-C18-O19-H41 171°; C3 on C5 equatorial; F9 on C8 axial; C10 on C8 equatorial; C12 on C14 axial; C15 on C14 equatorial; C17 on C16 equatorial", "relative_energy_kj_per_mol": 10.3}
{"conformer": "3", "shape": "C1-O2-C3-O4 -1°; O2-C3-C5-C6 56°; C14-C16-C17-C18 -122°; C16-C17-C18-O19 -177°; C17-C18-O19-H41 -63°; C3 on C5 equatorial; F9 on C8 axial; C10 on C8 equatorial; C12 on C14 axial; C15 on C14 equatorial; C17 on C16 equatorial", "relative_energy_kj_per_mol": 12.5}
{"conformer": "4", "shape": "C1-O2-C3-O4 0°; O2-C3-C5-C6 -146°; C14-C16-C17-C18 -116°; C16-C17-C18-O19 -64°; C17-C18-O19-H41 -60°; C3 on C5 equatorial; F9 on C8 axial; C10 on C8 equatorial; C12 on C14 axial; C15 on C14 equatorial; C17 on C16 equatorial", "relative_energy_kj_per_mol": 13.4}
{"conformer": "5", "shape": "C1-O2-C3-O4 0°; O2-C3-C5-C6 -110°; C14-C16-C17-C18 157°; C16-C17-C18-O19 -77°; C17-C18-O19-H41 99°; C3 on C5 equatorial; F9 on C8 axial; C10 on C8 equatorial; C12 on C14 axial; C15 on C14 equatorial; C17 on C16 equatorial", "relative_energy_kj_per_mol": 13.7}

## COC(=O)[C@@H]1CN[C@]2(F)CS[C@@H](C)[C@]2(C)[C@@H]1CCO

{"conformer": "1", "shape": "C1-O2-C3-O4 1°; O2-C3-C5-C6 -167°; C14-C16-C17-C18 169°; C16-C17-C18-O19 -54°; C17-C18-O19-H41 -176°; C3 on C5 axial; F9 on C8 axial; C10 on C8 equatorial; C12 on C14 axial; C15 on C14 equatorial; C17 on C16 equatorial", "relative_energy_kj_per_mol": 0.0}
{"conformer": "2", "shape": "C1-O2-C3-O4 2°; O2-C3-C5-C6 -152°; C14-C16-C17-C18 163°; C16-C17-C18-O19 -176°; C17-C18-O19-H41 -178°; C3 on C5 axial; F9 on C8 axial; C10 on C8 equatorial; C12 on C14 axial; C15 on C14 equatorial; C17 on C16 equatorial", "relative_energy_kj_per_mol": 2.9}
{"conformer": "3", "shape": "C1-O2-C3-O4 -2°; O2-C3-C5-C6 9°; C14-C16-C17-C18 170°; C16-C17-C18-O19 -171°; C17-C18-O19-H41 61°; C3 on C5 axial; F9 on C8 axial; C10 on C8 equatorial; C12 on C14 axial; C15 on C14 equatorial; C17 on C16 equatorial", "relative_energy_kj_per_mol": 6.7}
{"conformer": "4", "shape": "C1-O2-C3-O4 1°; O2-C3-C5-C6 -23°; C14-C16-C17-C18 -83°; C16-C17-C18-O19 68°; C17-C18-O19-H41 -67°; hydrogen bond O19-H···N7 1.89 Å", "relative_energy_kj_per_mol": 10.0}
{"conformer": "5", "shape": "C1-O2-C3-O4 0°; O2-C3-C5-C6 -13°; C14-C16-C17-C18 177°; C16-C17-C18-O19 -172°; C17-C18-O19-H41 178°", "relative_energy_kj_per_mol": 12.0}